## Reaction thermochemistry, computed (gas phase, 298.15 K, ±0.9 kcal/mol)

| reaction | reaction enthalpy (kcal/mol) | Gibbs energy of reaction (kcal/mol) | log10 K |
| --- | --- | --- | --- |
| CC(=O)Nc1ccc(CO)cc1 + methane (C) → ethane (CC) + O=CNc1ccc(CO)cc1 | 8.6 | 8.5 | -6.2 |
| CC(=O)Nc1ccc(CO)cc1 + chlorine (ClCl) → CC(=O)Nc1ccc(CO)cc1Cl + hydrogen chloride (Cl) | -30.3 | -29.6 | 21.7 |
| CC(=O)Nc1ccc(CO)cc1 + nitric acid (O[N+](=O)[O-]) → CC(=O)Nc1ccc(CO)c([N+](=O)[O-])c1 + water (O) | -29.6 | -27.3 | 20.0 |
| CC(=O)Nc1ccc(CO)cc1 + chlorine (ClCl) → CC(=O)Nc1ccc(CO)c(Cl)c1 + hydrogen chloride (Cl) | -29.6 | -28.6 | 20.9 |
| CC(=O)Nc1ccc(Cc2ccccc2)cc1 + chlorine (ClCl) → CC(=O)Nc1ccc(C(Cl)c2ccccc2)cc1 + hydrogen chloride (Cl) | -28.2 | -27.4 | 20.1 |
| CC(=O)Nc1ccc(Cc2ccccc2)cc1 + water (O) → acetic acid (CC(=O)O) + Nc1ccc(Cc2ccccc2)cc1 | 1.7 | 0.1 | -0.1 |
| CC(=O)Nc1ccc(Cc2ccccc2)cc1 + methane (C) → CC(=O)Nc1ccc(C)cc1 + toluene (Cc1ccccc1) | 2.8 | -1.3 | 0.9 |
| CC(=O)Nc1ccc(Cc2ccccc2)cc1 + nitric acid (O[N+](=O)[O-]) → CC(=O)Nc1ccc(Cc2ccc([N+](=O)[O-])cc2)cc1 + water (O) | -31.1 | -29.4 | 21.6 |